## Computed bonds broken and formed (gas phase, 298.15 K, bond dissociation enthalpies in kcal/mol, from a machine-learned potential, ±0.6 kcal/mol)

CS(=O)c1cccc(CC=O)c1 + BrBr (bromine) -> O=CBr + CS(=O)c1cccc(CBr)c1; broken C-C in CS(=O)c1cccc(CC=O)c1 70.8, Br-Br in BrBr (bromine) 46.0; formed C-Br in O=CBr 67.7, C-Br in CS(=O)c1cccc(CBr)c1 58.3; ΔH 116.8 - 126.0 = -9.2 kcal/mol